Calculated electron affinities of radicals (gas phase, 298.15 K, from a machine-learned potential, ±2 kJ/mol):

radical	anion	electron affinity (kJ/mol)
CC(C)([CH]S(N)(=O)=O)c1nnno1	CC(C)([CH-]S(N)(=O)=O)c1nnno1	253.3
CC(C)(CS([NH])(=O)=O)c1nnno1	CC(C)(CS([NH-])(=O)=O)c1nnno1	356.2